## Bond dissociation enthalpies (calculated, isolated molecules, 298.15 K, machine-learned potential, ±2 kJ/mol)

### C#CCN(C)C(=O)CC(N)=O

| bond | radicals formed | bond dissociation enthalpy (kJ/mol) |
| --- | --- | --- |
| C-H | [C]#CCN(C)C(=O)CC(N)=O + hydrogen atom ([H]) | 558.2 |
| C-C | [C]#C + [CH2]N(C)C(=O)CC(N)=O | 482.6 |
| N-H | C#CCN(C)C(=O)CC([NH])=O + hydrogen atom ([H]) | 480.9 |
| C-N | C#CCN(C)C(=O)C[C]=O + amino radical ([NH2]) | 426.5 |
| C-H | C#CCN([CH2])C(=O)CC(N)=O + hydrogen atom ([H]) | 393.9 |
| C-N | C#CC[N]C + NC(=O)C[C]=O | 392.5 |
| C-H | C#CCN(C)C(=O)[CH]C(N)=O + hydrogen atom ([H]) | 390.9 |
| C-N | C#CC[N]C(=O)CC(N)=O + methyl radical ([CH3]) | 384.1 |
| C-C | C#CCN(C)C([CH2])=O + N[C]=O | 360.2 |
| C-C | C#CCN(C)[C]=O + [CH2]C(N)=O | 352.6 |
| C-H | C#C[CH]N(C)C(=O)CC(N)=O + hydrogen atom ([H]) | 344.6 |
| C-N | C#C[CH2] + C[N]C(=O)CC(N)=O | 325.4 |

### OC1CC=CCC1

| bond | radicals formed | bond dissociation enthalpy (kJ/mol) |
| --- | --- | --- |
| C-H | OC1CC=[C]CC1 + hydrogen atom ([H]) | 457.6 |
| C-H | OC1C[C]=CCC1 + hydrogen atom ([H]) | 457.2 |
| O-H | [O]C1CC=CCC1 + hydrogen atom ([H]) | 442.4 |
| C-H | OC1[CH]CC=CC1 + hydrogen atom ([H]) | 417.4 |
| C-O | hydroxyl radical ([OH]) + [CH]1CC=CCC1 | 400.2 |
| C-H | O[C]1CC=CCC1 + hydrogen atom ([H]) | 394.3 |
| C-H | OC1[CH]C=CCC1 + hydrogen atom ([H]) | 355.7 |
| C-H | OC1C[CH]C=CC1 + hydrogen atom ([H]) | 348.7 |

### CC(=O)OC=CC(C=O)[N+](=O)[O-]

| bond | radicals formed | bond dissociation enthalpy (kJ/mol) |
| --- | --- | --- |
| C-H | CC(=O)OC=[C]C(C=O)[N+](=O)[O-] + hydrogen atom ([H]) | 478.3 |
| C-H | CC(=O)O[C]=CC(C=O)[N+](=O)[O-] + hydrogen atom ([H]) | 477.1 |
| C-O | CC([O])=O + [CH]=CC(C=O)[N+](=O)[O-] | 426.1 |
| C-H | [CH2]C(=O)OC=CC(C=O)[N+](=O)[O-] + hydrogen atom ([H]) | 411.8 |
| C-C | [CH]=COC(C)=O + O=C[CH][N+](=O)[O-] | 406.7 |
| C-C | methyl radical ([CH3]) + O=[C]OC=CC(C=O)[N+](=O)[O-] | 404.4 |
| C-H | CC(=O)OC=CC([C]=O)[N+](=O)[O-] + hydrogen atom ([H]) | 378.7 |
| C-H | CC(=O)OC=C[C](C=O)[N+](=O)[O-] + hydrogen atom ([H]) | 322.6 |
| C-O | acetyl radical (C[C]=O) + [O]C=CC(C=O)[N+](=O)[O-] | 317.5 |
| C-C | CC(=O)OC=C[CH][N+](=O)[O-] + formyl radical ([CH]=O) | 257.2 |
| C-N | CC(=O)OC=C[CH]C=O + O=[N+][O-] | 146.7 |